Isomers (calculated, isolated molecules, 298.15 K):

**C12H14OS (±0.03 eV)**

isomer                     relative enthalpy (eV)
C[S@@](=O)C=C=CCCc1ccccc1  2.142
C=CCCC(=S)c1ccc(OC)cc1     1.220
CS/C=C/C(=O)Cc1ccc(C)cc1   0.274
CC(=O)CCC(=S)c1ccc(C)cc1   0.000

**C4H7NO (±0.013 eV)**

isomer        relative enthalpy (eV)
C#CCOCN       2.263
CC(=O)/C=C\N  0.000

**C9H13N6OP (±0.03 eV)**

isomer                               relative enthalpy (eV)
CP(C)N(c1cn[nH]c1)c1cc(NO)cnn1       0.767
CP(C)c1cc([C@@H](O)Cc2nn[nH]n2)cnn1  0.000

**C11H16N4OS2 (±0.03 eV)**

isomer                                           relative enthalpy (eV)
NC(=O)[C@@H]1C[C@@]2(CCc3ncn[nH]3)SCSC[C@@H]12   0.562
CS[C@@H]1C[C@@H]2NCC[C@@H]2[C@@H]1C(=O)Nc1ncns1  0.000

**C12H14F2 (±0.01 eV)**

isomer                          relative enthalpy (eV)
FC(F)[C@@H]1CC[C@@H]1Cc1ccccc1  0.110
FC(F)[C@@H]1CC[C@H]1Cc1ccccc1   0.000

**C9H11N3O2 (±0.03 eV)**

isomer                          relative enthalpy (eV)
C=C(c1ccncc1)N(C)C[N+](=O)[O-]  3.907
O=C(Nc1ccnnc1)C1(O)CCC1         1.778
CCc1cn(C#N)c(C(=O)CCO)n1        1.295
CCC(=O)N(C(C)=O)c1ccncn1        0.000

**C5H8N2O2 (±0.008 eV)**

isomer                            relative enthalpy (eV)
O=[N+]([O-])[C@@H]1N[C@@H]1C1CC1  0.116
O=[N+]([O-])[C@@H]1N[C@H]1C1CC1   0.000

**C8H11N3O2 (±0.01 eV)**

isomer                  relative enthalpy (eV)
COc1cnc(CN)c(/C=N\O)c1  0.093
COc1cnc(CN)c(/C=N/O)c1  0.000